## Tautomeric equilibria (computed, gas phase, 298.15 K, ±0.4 kcal/mol)

| tautomer A | tautomer B | ΔH (A to B) (kcal/mol) | ΔG (A to B) (kcal/mol) |
| --- | --- | --- | --- |
| CNc1cc(F)ns1 | CN=C1CC(F)=NS1 | 9.9 | 9.2 |
| CNc1cc(F)ns1 | CN=c1cc(F)[nH]s1 | 17.5 | 17.2 |
| CNc1ccc(F)[nH]1 | CN=C1CC=C(F)N1 | 2.7 | 2.8 |
| CNc1ccc(F)[nH]1 | CNC1=NC(F)=CC1 | -3.6 | -3.8 |
| CNc1ccc(F)[nH]1 | CNC1=CCC(F)=N1 | -1.3 | -1.0 |
| CNc1ccc(O)cc1 | CNC1=CCC(=O)C=C1 | 15.3 | 14.9 |
| CNc1cccc(C)n1 | C=C1C=CC=C(NC)N1 | 26.3 | 26.8 |
| CNc1cccc(C)n1 | CN=c1cccc(C)[nH]1 | 13.4 | 13.6 |
| CNc1cccnn1 | CN=c1cccn[nH]1 | 7.8 | 7.7 |
| CNc1cccs1 | CN=C1CC=CS1 | 6.0 | 5.2 |
| CNc1ccnc(S)c1 | CNc1cc[nH]c(=S)c1 | -0.5 | -0.2 |
| CNc1ccnc(S)c1 | CN=C1C=CNC(=S)C1 | 15.3 | 15.1 |
| CNc1ccnc(S)c1 | CN=C1C=CN=C(S)C1 | 23.8 | 23.5 |